Calculated geometry (gas phase, Å, at the energy minimum)

37
C14H15N3O4S
S 1.6188 -1.4258 2.5595
H -4.7612 -1.2446 0.0703
C 2.9269 -2.2002 -0.1815
N 0.3507 1.9769 1.5592
C 1.5074 2.1547 -3.2954
C 0.7135 -0.8536 0.0733
C 0.0884 0.7457 1.8623
C -1.2971 1.8833 3.0504
C 1.4384 -2.0744 -0.3661
O -2.1913 -1.6975 -0.2521
N 1.7375 2.7438 -2.1239
N 1.1677 1.9359 -1.2199
C -0.5457 2.7244 2.3122
O -1.3377 0.3917 -0.4449
H -3.9660 -1.4161 1.6465
C 0.7713 0.9667 -3.1408
O -0.8958 0.6051 2.7795
C 0.7447 -0.4634 1.3587
C -2.2619 -0.5077 -0.0910
H 0.8593 -2.9839 -0.2497
H 3.3174 -3.1629 0.1097
C 2.3579 -2.0383 -1.5607
C -0.1358 -0.1924 -0.9951
H 1.1407 2.1871 -0.2358
H 2.3501 -2.8966 -2.2148
O -3.2727 0.1475 0.4714
C 0.5659 0.8634 -1.7796
H 1.8779 2.6066 -4.1990
H 2.5109 -1.0880 -2.0496
H -0.5751 3.7969 2.2628
H -2.0942 2.0015 3.7581
H 3.4426 -1.3495 0.2384
H 1.2432 -0.6859 3.6078
H -0.4321 -0.9797 -1.6872
H -5.0705 -0.0429 1.3529
C -4.3354 -0.7057 0.9120
H 0.4415 0.2775 -3.8978
SMILES: COC(=O)O[C@H](/C(=C(/S)c1ncco1)C1CC1)c1ccn[nH]1

37
C14H15N3O4S
N -0.8944 -2.5865 -0.2728
H -2.3521 1.5011 1.5666
H 3.0890 0.2226 5.1911
H 2.9978 -1.4395 4.5430
O 0.9461 -0.0557 1.6321
C -2.0782 1.0120 0.6446
C -1.8512 -3.2282 1.4943
O 2.6511 -1.5141 1.9680
H -0.2075 2.1574 0.5701
C 0.1070 0.3247 -0.5512
C 3.1379 -0.3902 4.2991
C -0.3773 -1.8007 0.6983
C 0.4066 0.2182 -1.8610
H 1.5444 -1.1746 0.0216
H -0.3599 4.2358 -3.6534
C 0.6270 -0.7261 0.4068
H -0.8233 -1.7661 2.8502
H -2.5145 -3.8065 2.1138
H -2.3959 -0.0160 0.5611
H -0.5829 2.3846 -5.7260
C -0.7491 1.3901 0.0333
C -0.9791 -2.1882 1.8740
N -1.7988 -3.4695 0.1894
C 1.9609 -0.5970 2.3202
C -0.3720 2.2445 -4.6822
H -0.6498 -2.5834 -1.2493
C -2.0296 1.8215 -0.6170
H -2.3233 1.3239 -1.5301
H -2.2787 2.8705 -0.5713
S 1.2863 -1.1878 -2.4939
O 0.0132 2.5201 -2.5363
N -0.1462 0.9903 -4.1388
C -0.2725 3.1675 -3.7018
O 2.0692 0.0720 3.4636
C 0.0603 1.2126 -2.8764
H 1.0479 -0.8782 -3.7750
H 4.0916 -0.2613 3.7952
SMILES: COC(=O)O[C@H](/C(=C(\S)c1ncco1)C1CC1)c1ccn[nH]1

44
C11H20N8O3S2
H -3.8676 -3.5072 -1.1896
H 1.5145 2.0555 3.7982
C 1.6870 2.0373 2.7224
H 3.5423 -1.5908 1.5788
N -2.4579 2.1426 2.9212
H 0.0056 1.9374 -0.0703
H 1.1766 -2.7859 0.8874
H -0.4266 -0.8320 0.7928
H -0.7646 2.7121 4.0967
H -1.2722 0.0868 -1.0295
O 0.8023 2.6052 -2.3520
O 2.5792 0.9093 -1.9351
H 3.0421 -1.6462 -0.1241
S -0.5880 -2.2488 -3.3680
N 2.6063 0.1738 0.8763
C 1.3893 -1.7852 1.2580
C 2.7735 -1.2861 0.8718
C -0.5517 1.4053 2.2661
O -2.1599 -1.9353 -0.3155
S 1.2223 1.3516 -1.8091
C -1.1425 2.1783 3.2471
N 0.8929 1.4721 -0.2131
N 0.5628 -0.8004 0.5808
C 0.7387 -1.2950 -2.5879
N -3.5456 -2.8301 -1.8578
C 0.1950 0.1230 -2.6223
N -1.5291 0.9843 1.4127
H -2.6432 -1.0298 -3.3798
C -1.2480 0.0899 -2.1176
C -2.5292 -2.0123 -1.4704
H 0.2222 0.4842 -3.6527
H -1.8041 0.9548 -2.4736
H 2.7035 1.7136 2.5387
C -1.8996 -1.2144 -2.6057
C 1.1934 0.4685 0.8220
H 0.8996 -1.6251 -1.5664
H 3.0675 0.6007 0.0860
H -3.6998 -3.0200 -2.8299
N 0.7827 1.0718 2.1122
H -3.2300 2.5838 3.3875
H 1.2633 -1.7718 2.3458
H 1.5418 3.0463 2.3223
N -2.6888 1.4335 1.8247
H 1.6437 -1.4055 -3.1788
SMILES: CN(c1c[nH]nn1)C1(NS(=O)(=O)[C@H]2CS[C@@H](C(N)=O)C2)NCCN1

34
C12H10F2N3O5PS
O 1.0313 -2.3285 -1.9097
O -4.0013 0.3717 0.7919
C -0.2673 0.4898 -2.8344
H 1.5900 -3.4452 -0.3151
C 1.5147 1.6526 0.9310
C 0.7059 0.5349 0.8761
O -0.5446 -3.3830 1.1011
F -1.1182 1.4713 -3.2444
C 0.6760 -0.2924 2.1199
N 0.3484 0.3588 3.2519
H -1.5678 -1.1403 2.0365
C 1.7264 2.3872 -0.2385
C -2.1864 -1.0280 1.1546
P -1.2924 -1.1287 -0.4712
H -0.1812 1.2107 3.1922
O -2.2651 1.1979 1.7953
H 0.3181 -0.1736 4.1043
C 1.1492 1.9892 -1.4486
H 1.9973 1.9260 1.8590
H 1.2245 2.8380 -3.5190
N 2.3106 3.8902 -2.1241
C 0.3084 0.8561 -1.4881
C 0.8145 -2.8799 -0.8578
C -0.5424 -2.8495 -0.1884
H 0.0842 -2.8669 1.6291
F 0.7364 0.4392 -3.7490
C 0.0516 0.1289 -0.3255
N -2.8824 0.2821 1.2599
C 1.5335 2.9057 -2.4878
O 1.0132 -1.4726 2.1115
H -1.1966 -3.4921 -0.7844
H -0.7936 -0.4561 -2.8588
H -2.9540 -1.7964 1.1326
S 2.6592 3.8031 -0.5020
SMILES: NC(=O)c1cc2sncc2c(C(F)F)c1[P@](C[N+](=O)[O-])[C@H](O)C=O